# Computed reaction enthalpies from bond strengths (isolated molecules, 298.15 K, bond dissociation enthalpies in kJ/mol, from a machine-learned potential, ±2 kJ/mol)

SN1CCCCC1 + ClCl → SN1CCCCC1Cl + Cl; broken C-H in SN1CCCCC1 392.2, Cl-Cl in ClCl 242.0; formed C-Cl in SN1CCCCC1Cl 327.4, H-Cl in Cl 431.1; ΔH 634.2 - 758.5 = -124.3 kJ/mol